Computed heats of reaction (isolated molecules, 298.15 K, from a machine-learned potential, ±4 kJ/mol)

| reaction | type | ΔH (kJ/mol) | Gibbs energy of reaction (kJ/mol) | log10 K |
| --- | --- | --- | --- | --- |
| ClCc1ccnc(-c2ccc(Cl)cc2)n1 + O → OCc1ccnc(-c2ccc(Cl)cc2)n1 + Cl | exchange of chlorine for hydroxyl | 12.2 | 13.9 | -2.4 |